## Tautomers, computed (gas phase, 298.15 K, ±1.7 to 4 kJ/mol)

tautomer A,tautomer B,ΔH (A to B) (kJ/mol),ΔG (A to B) (kJ/mol)
CC(=O)c1nsc(S(=O)(=O)N=c2nc[nH][nH]2)n1,CC(=O)c1nsc(S(=O)(=O)Nc2nnc[nH]2)n1,-29,-31
C=C(O)c1nsc(S(=O)(=O)Nc2ncn[nH]2)n1,CC(=O)c1nsc(S(=O)(=O)Nc2nnc[nH]2)n1,-5,-10
C=C(O)c1nsc(S(=O)(=O)N=c2nc[nH][nH]2)n1,CC(=O)c1nsc(S(=O)(=O)Nc2nnc[nH]2)n1,-71,-76
CC(=O)c1nsc(S(=O)(=O)N=c2[nH]cn[nH]2)n1,CC(=O)c1nsc(S(=O)(=O)Nc2nnc[nH]2)n1,34,32
C=C(O)c1nsnc1Br,CC(=O)c1nsnc1Br,-35,-38
C=C(O)c1oc(COC(C[N+](=O)[O-])B(O)O)nc1C#N,CC(=O)c1oc(COC(C[N+](=O)[O-])B(O)O)nc1C#N,-34,-38
C=C(O)c1oc(COC(C=[N+]([O-])O)B(O)O)nc1C#N,CC(=O)c1oc(COC(C[N+](=O)[O-])B(O)O)nc1C#N,-91,-92
C=C(O)c1sncc1C,CC(=O)c1sncc1C,-53,-55
C=C(O)c1snnc1Cl,CC(=O)c1snnc1Cl,-42,-44
C=C(O)n1c(C(C)O)nc(N)c1S,CC(=O)n1c(C(C)O)nc(N)c1S,-68,-66
C=C(O)n1cc(CO)c([N+](=O)[O-])n1,CC(=O)n1cc(CO)c([N+](=O)[O-])n1,-76,-78
C=C(O)n1ccc(OC2CCC3COCC32)c1,CC(=O)n1ccc(OC2CCC3COCC32)c1,-96,-96
C=C(O)n1cnnc1OC(=O)N1COc2ccccc21,CC(=O)n1cnnc1OC(=O)N1COc2ccccc21,-79,-78
C=C(O)n1ncc(=O)[nH]1,CC(=O)n1ncc(O)n1,-119,-120
CC(=O)n1ncc(=O)[nH]1,CC(=O)n1ncc(O)n1,-24,-21
C=C(O)n1ncc(O)n1,CC(=O)n1ncc(O)n1,-65,-68